Geometry (calculated, gas phase, Å, at the energy minimum)

34
C11H13ClN4O5
O -1.489 -0.899 -2.680
Cl 3.149 1.787 -2.042
O -0.728 0.289 1.168
H -0.543 4.026 0.204
C 0.103 -2.350 0.602
N -0.167 -1.367 -0.300
H 0.959 -0.004 -2.248
C 0.587 0.974 -1.952
H 0.264 -1.811 3.661
H -1.525 2.782 -1.631
H 0.014 2.561 0.988
O 0.416 -2.081 4.587
C 0.762 -4.086 3.548
N 0.585 -4.413 1.167
H 1.905 3.621 -0.184
H 0.409 1.544 -2.867
C -1.723 0.160 -2.144
H -0.266 -1.646 -1.269
N 0.717 -3.410 4.642
C -0.570 -0.078 0.035
H -2.126 2.125 -0.119
C 1.142 3.106 -0.764
C -0.755 0.848 -1.188
C 0.525 -3.607 2.195
H 1.852 1.150 -0.212
O -2.857 0.832 -2.347
O 0.298 -3.561 0.081
H -3.386 0.304 -2.960
C -1.235 2.231 -0.736
H 1.004 -5.132 3.665
H 1.000 3.666 -1.692
C -0.166 3.021 0.017
C 1.618 1.711 -1.117
N 0.225 -2.295 1.891

Structure: O=C(O)[C@]1(C(=O)Nc2nc(/C=N\O)no2)CCC[C@H](Cl)C1

34
C11H13ClN4O5
Cl -0.841 -3.536 -2.613
C -0.345 0.655 5.942
H 2.234 0.016 -2.066
H -0.980 0.242 0.963
H 1.624 0.244 -4.440
C -0.043 -1.345 -1.269
H 1.495 1.577 -2.340
O 2.077 0.683 0.291
H 1.454 -2.033 -3.477
N -0.613 0.469 3.457
O 1.525 0.663 2.934
H 0.864 -1.893 -1.004
N -1.566 0.542 6.329
C 0.844 0.027 -3.711
H -1.445 -1.306 -2.902
O -2.540 0.375 5.386
N -0.001 0.371 1.185
H 0.194 -1.801 -4.683
H -0.811 -1.583 -0.536
C -0.495 -1.780 -2.652
H -2.139 0.367 4.497
C 0.281 0.502 2.512
C 0.547 -1.470 -3.707
H -0.043 0.579 -4.027
H -1.787 2.491 -2.059
H 0.378 0.784 6.734
C 1.299 0.507 -2.336
O -0.926 2.052 -2.105
C 0.169 0.625 4.580
O -2.031 0.648 -0.767
C 0.284 0.167 -1.244
N 1.448 0.747 4.341
C 0.906 0.459 0.137
C -1.016 0.955 -1.349

Structure: O=C(O)[C@]1(C(=O)Nc2nc(/C=N\O)no2)CCC[C@@H](Cl)C1

25
C8H15FO
C -1.398 -0.865 -1.216
H -0.362 -2.728 -0.960
H -0.990 3.616 1.477
H 0.865 0.099 2.196
O -0.422 2.948 1.092
H -1.168 1.429 2.296
H -1.468 -0.064 -1.957
C 0.760 0.919 1.483
H 1.737 1.397 1.391
C 1.027 -1.268 -1.707
H 1.044 -0.476 -2.462
H 2.380 -0.214 -0.387
H -2.387 -1.315 -1.129
H 0.351 1.181 -0.600
C -1.032 -0.230 0.109
H -1.765 0.533 0.375
H -0.637 -2.293 -2.638
H 1.447 -1.482 0.391
F -1.114 -1.215 1.109
H 0.185 2.335 2.982
H 1.767 -2.010 -2.008
C 0.370 0.356 0.118
C 1.393 -0.678 -0.350
C -0.363 -1.892 -1.662
C -0.220 1.918 2.056

Structure: OCC[C@H]1CCCC[C@H]1F

25
C8H15FO
C -0.516 0.693 0.624
C -0.075 -0.492 -0.215
O -2.237 -2.370 0.675
H 0.262 -1.267 0.482
H -1.421 -0.346 -1.887
F -1.507 0.282 1.536
C 1.115 -0.069 -1.083
H -1.967 -1.813 1.408
H 0.224 2.139 2.007
H -0.986 1.451 -0.010
C 1.774 1.711 0.544
H 1.452 2.507 -0.133
C -1.168 -1.076 -1.110
H -3.039 -0.636 -0.115
C 2.261 0.522 -0.274
H 2.663 -0.240 0.400
H 2.579 2.121 1.154
C 0.610 1.295 1.436
C -2.459 -1.507 -0.426
H 0.771 0.674 -1.810
H 1.453 -0.932 -1.659
H 3.073 0.821 -0.938
H -0.740 -1.942 -1.620
H -3.064 -2.069 -1.136
H 0.945 0.540 2.151

Structure: OCC[C@H]1CCCC[C@@H]1F

46
C17H23Cl2N3O
H 0.895 -1.108 4.360
C 0.525 2.077 1.582
H -0.296 -0.229 -0.649
H 0.129 -0.464 -4.777
H -2.398 1.322 -4.990
H -3.790 2.374 -3.247
H 0.821 2.895 2.234
N -0.453 -0.344 0.341
C 0.730 -0.276 1.212
H 1.388 -2.284 0.830
H 3.394 0.403 -0.782
H -0.456 2.308 1.175
C -3.238 1.472 -3.023
H -1.287 -0.776 -5.778
H 2.760 -1.217 -0.339
Cl 1.174 1.752 4.761
C -0.864 -0.915 -4.785
C -1.833 -0.849 -2.464
H -0.743 -1.981 -4.607
N 1.801 0.401 0.497
C 0.483 0.747 2.340
Cl 1.614 -0.261 -2.197
O -1.913 -1.050 1.943
H -3.575 -0.903 0.247
C 1.588 0.664 3.388
N -2.667 -0.837 -0.182
H 2.518 1.065 2.986
H 1.118 2.124 -0.526
C 1.117 -1.669 1.691
H -3.900 1.386 -0.975
C -2.599 -0.247 -1.470
C -1.673 -0.760 0.780
C 1.532 1.840 0.445
C -1.734 -0.285 -3.735
H 0.214 -2.105 2.117
H -0.476 0.553 2.815
H 3.154 -1.284 2.305
C -3.307 0.920 -1.750
C 2.218 -1.645 2.740
C 2.516 -0.180 -0.529
H 2.468 2.383 0.585
C 1.817 -0.742 3.902
C -2.451 0.879 -4.004
H -1.313 -1.772 -2.238
H 2.588 -0.727 4.671
H 2.402 -2.656 3.102

Structure: Cc1cccc(NC(=O)N[C@]23CCC[C@H](Cl)[C@H]2CCN3CCl)c1

40
C14H20BN3O2
H 1.097 -3.279 1.253
H -3.207 0.526 -5.415
C 2.080 1.185 1.889
H -3.100 -0.272 -0.605
O -2.179 3.528 -2.117
H 4.050 1.790 2.569
C 1.970 -1.305 1.634
C 1.505 0.035 1.089
N 3.417 -1.390 1.569
O -2.192 2.468 -0.049
C -3.195 0.314 -4.354
H 1.616 -1.376 2.680
H 1.723 -2.432 -0.161
C -0.172 -1.609 0.556
N -2.802 1.309 -3.560
H -0.437 -1.592 -0.500
H 3.705 -0.459 3.464
C -0.005 -0.151 1.051
H -2.348 3.326 -3.049
H 3.728 -2.301 1.883
H -3.896 -1.703 -4.568
H 1.796 2.148 1.462
C -2.760 1.095 -2.227
C 4.014 -0.352 2.412
C -3.561 -1.154 -2.508
N -0.653 0.795 0.165
C 1.194 -2.301 0.783
H 1.683 1.148 2.910
C 3.603 1.033 1.924
C -1.531 1.546 0.671
H 1.858 0.103 0.054
C -3.582 -0.933 -3.878
C -3.140 -0.127 -1.674
H -1.820 1.556 1.722
B -2.318 2.385 -1.428
H -3.861 -2.108 -2.099
H 5.097 -0.456 2.373
H -0.396 -0.059 2.075
H 4.001 1.179 0.918
H -0.980 -2.109 1.089

Structure: OB(O/C=N/[C@H]1CC[C@H]2NCCC[C@@H]21)c1ccccn1